## Conformers (computed, gas phase, atoms numbered as in the SMILES, hydrogens last, from a machine-learned potential, ±0.4 kJ/mol)

### CO[C@@H]1CCN(C(F)(F)F)C[C@@H](C(=O)O)[C@H](Cl)C1

| conformer | shape | relative energy (kJ/mol) |
| --- | --- | --- |
| 1 | C1-O2-C3-C4 -164°; C5-N6-C7-F8 65°; C11-C12-C13-O14 73°; C12-C13-O15-H30 178° | 0.00 |
| 2 | C1-O2-C3-C4 -78°; C5-N6-C7-F8 65°; C11-C12-C13-O14 75°; C12-C13-O15-H30 178° | 3.19 |
| 3 | C1-O2-C3-C4 -79°; C5-N6-C7-F8 59°; C11-C12-C13-O14 108°; C12-C13-O15-H30 177° | 8.25 |
| 4 | C1-O2-C3-C4 -158°; C5-N6-C7-F8 76°; C11-C12-C13-O14 72°; C12-C13-O15-H30 177° | 10.40 |

### CO[C@@H]1CCN(C(F)(F)F)C[C@H](C(=O)O)[C@@H](Cl)C1

| conformer | shape | relative energy (kJ/mol) |
| --- | --- | --- |
| 1 | C1-O2-C3-C4 -158°; C5-N6-C7-F8 -171°; C11-C12-C13-O14 -74°; C12-C13-O15-H30 -178° | 0.00 |
| 2 | C1-O2-C3-C4 -80°; C5-N6-C7-F8 71°; C11-C12-C13-O14 -72°; C12-C13-O15-H30 -178° | 4.09 |
| 3 | C1-O2-C3-C4 -82°; C5-N6-C7-F8 -170°; C11-C12-C13-O14 100°; C12-C13-O15-H30 179° | 6.17 |
| 4 | C1-O2-C3-C4 73°; C5-N6-C7-F8 -66°; C11-C12-C13-O14 -68°; C12-C13-O15-H30 -178° | 9.96 |
| 5 | C1-O2-C3-C4 61°; C5-N6-C7-F8 69°; C11-C12-C13-O14 -74°; C12-C13-O15-H30 -178° | 11.72 |

### CO[C@@H]1CCN(C(F)(F)F)C[C@H](C(=O)O)[C@H](Cl)C1

| conformer | shape | relative energy (kJ/mol) |
| --- | --- | --- |
| 1 | C1-O2-C3-C4 -157°; C5-N6-C7-F8 -64°; C11-C12-C13-O14 -52°; C12-C13-O15-H30 179° | 0.00 |
| 2 | C1-O2-C3-C4 -73°; C5-N6-C7-F8 70°; C11-C12-C13-O14 177°; C12-C13-O15-H30 -179° | 0.48 |
| 3 | C1-O2-C3-C4 62°; C5-N6-C7-F8 -50°; C11-C12-C13-O14 175°; C12-C13-O15-H30 -179° | 6.00 |
| 4 | C1-O2-C3-C4 65°; C5-N6-C7-F8 177°; C11-C12-C13-O14 -54°; C12-C13-O15-H30 179° | 6.18 |
| 5 | C1-O2-C3-C4 -80°; C5-N6-C7-F8 56°; C11-C12-C13-O14 110°; C12-C13-O15-H30 -180° | 7.92 |

### CO[C@@H]1CCN(C(N)=O)[C@@H]2[C@@H](C1)[C@H]2NC(=O)c1nnsn1

| conformer | shape | relative energy (kJ/mol) |
| --- | --- | --- |
| 1 | C1-O2-C3-C4 -80°; C5-N6-C7-N8 -168°; N6-C7-N8-H30 15°; C11-C13-N14-C15 137°; C13-N14-C15-O16 -2°; hydrogen bond N8-H···O16 1.99 Å | 0.00 |
| 2 | C1-O2-C3-C4 -167°; C5-N6-C7-N8 -162°; N6-C7-N8-H30 -12°; C11-C13-N14-C15 146°; C13-N14-C15-O16 -3°; hydrogen bond N8-H···O16 2.03 Å | 0.84 |
| 3 | C1-O2-C3-C4 -68°; C5-N6-C7-N8 -161°; N6-C7-N8-H30 27°; C11-C13-N14-C15 140°; C13-N14-C15-O16 -1°; hydrogen bond N8-H···O16 2.00 Å | 7.49 |
| 4 | C1-O2-C3-C4 -84°; C5-N6-C7-N8 27°; N6-C7-N8-H30 167°; C11-C13-N14-C15 -65°; C13-N14-C15-O16 2° | 19.65 |
| 5 | C1-O2-C3-C4 -169°; C5-N6-C7-N8 -172°; N6-C7-N8-H30 167°; C11-C13-N14-C15 -62°; C13-N14-C15-O16 2° | 22.93 |

### CO[C@@H]1CCN(C(N)=O)[C@H]2[C@@H](C1)[C@H]2NC(=O)c1nnsn1

| conformer | shape | relative energy (kJ/mol) |
| --- | --- | --- |
| 1 | C1-O2-C3-C4 -161°; C5-N6-C7-N8 -16°; N6-C7-N8-H30 -32°; C11-C13-N14-C15 -73°; C13-N14-C15-O16 4°; hydrogen bond N14-H···O9 2.04 Å | 0.00 |
| 2 | C1-O2-C3-C4 -69°; C5-N6-C7-N8 155°; N6-C7-N8-H30 167°; C11-C13-N14-C15 176°; C13-N14-C15-O16 -6°; hydrogen bond N8-H···O16 2.13 Å | 1.20 |
| 3 | C1-O2-C3-C4 -160°; C5-N6-C7-N8 -15°; N6-C7-N8-H30 -167°; C11-C13-N14-C15 -72°; C13-N14-C15-O16 5°; hydrogen bond N14-H···O9 2.03 Å | 2.76 |
| 4 | C1-O2-C3-C4 -173°; C5-N6-C7-N8 -8°; N6-C7-N8-H30 170°; C11-C13-N14-C15 -68°; C13-N14-C15-O16 4°; hydrogen bond N14-H···O9 2.03 Å | 4.55 |
| 5 | C1-O2-C3-C4 -82°; C5-N6-C7-N8 -6°; N6-C7-N8-H30 -166°; C11-C13-N14-C15 -69°; C13-N14-C15-O16 5°; hydrogen bond N14-H···O9 2.09 Å | 6.17 |

### CO[C@@H]1CCN(/C=C/c2cccc3ccncc23)CN1C=O

| conformer | shape | relative energy (kJ/mol) |
| --- | --- | --- |
| 1 | C1-O2-C3-C4 -75°; C5-N6-C7-C8 141°; C7-C8-C9-C10 39°; C19-N20-C21-O22 3° | 0.00 |
| 2 | C1-O2-C3-C4 -170°; C5-N6-C7-C8 -15°; C7-C8-C9-C10 -37°; C19-N20-C21-O22 170° | 1.21 |
| 3 | C1-O2-C3-C4 -72°; C5-N6-C7-C8 7°; C7-C8-C9-C10 -35°; C19-N20-C21-O22 7° | 1.89 |
| 4 | C1-O2-C3-C4 -88°; C5-N6-C7-C8 146°; C7-C8-C9-C10 38°; C19-N20-C21-O22 -174° | 4.45 |
| 5 | C1-O2-C3-C4 -169°; C5-N6-C7-C8 179°; C7-C8-C9-C10 34°; C19-N20-C21-O22 173° | 8.14 |